# Bonds broken and formed, computed (isolated molecules, 298.15 K, bond dissociation enthalpies in kcal/mol, ±0.5 kcal/mol)

COc1cc(C#N)no1 + ClCl (chlorine) -> Cl (hydrogen chloride) + COc1onc(C#N)c1Cl; broken H-C in COc1cc(C#N)no1 123.3, Cl-Cl in ClCl (chlorine) 57.8; formed H-Cl in Cl (hydrogen chloride) 103.0, C-Cl in COc1onc(C#N)c1Cl 100.1; ΔH 181.1 - 203.1 = -22.0 kcal/mol